Conformers (calculated, gas phase, atoms numbered as in the SMILES, hydrogens last, from a machine-learned potential, ±0.4 kJ/mol)

CS[C@@H]1CC[C@H](C#Cc2ncnn2C)[C@H]1C(=O)Oc1ccccc1:

conformer,shape,relative energy (kJ/mol)
1,C1-S2-C3-C4 -177°; C6-C15-C16-O17 68°; C15-C16-O18-C19 167°; C16-O18-C19-C20 55°,0.0
2,C1-S2-C3-C4 -74°; C6-C15-C16-O17 81°; C15-C16-O18-C19 171°; C16-O18-C19-C20 -122°,2.2
3,C1-S2-C3-C4 68°; C6-C15-C16-O17 56°; C15-C16-O18-C19 176°; C16-O18-C19-C20 64°,3.5
4,C1-S2-C3-C4 -68°; C6-C15-C16-O17 -107°; C15-C16-O18-C19 -176°; C16-O18-C19-C20 -94°,5.2
5,C1-S2-C3-C4 -176°; C6-C15-C16-O17 22°; C15-C16-O18-C19 -177°; C16-O18-C19-C20 -64°,6.1

O=[N+]([O-])c1nnncc1B(O)O:

conformer,shape,relative energy (kJ/mol)
1,O1-N2-C4-N5 9°; C8-C9-B10-O11 84°; C9-B10-O11-H14 13°; C9-B10-O12-H15 178°,0.0
2,O1-N2-C4-N5 121°; C8-C9-B10-O11 -31°; C9-B10-O11-H14 178°; C9-B10-O12-H15 178°,10.2

NCO/C=C/Cl:

conformer,shape,relative energy (kJ/mol)
1,H7-N1-C2-O3 -60°; N1-C2-O3-C4 179°; C2-O3-C4-C5 1°,0.0
2,H7-N1-C2-O3 -61°; N1-C2-O3-C4 75°; C2-O3-C4-C5 2°,2.6
3,H7-N1-C2-O3 64°; N1-C2-O3-C4 -73°; C2-O3-C4-C5 152°,4.4
4,H7-N1-C2-O3 -61°; N1-C2-O3-C4 180°; C2-O3-C4-C5 -173°,7.1
5,H7-N1-C2-O3 83°; N1-C2-O3-C4 63°; C2-O3-C4-C5 160°,13.9

CC(C)(C)c1ccncc1-c1ccccc1:

conformer,shape,relative energy (kJ/mol)
1,C1-C2-C5-C6 118°; C9-C10-C11-C12 84°,0.0
2,C1-C2-C5-C6 -169°; C9-C10-C11-C12 -92°,5.2